# Calculated enthalpies of isomers (isolated molecules, 298.15 K)

## C15H18N2O3S (±4 kJ/mol)

isomer: relative enthalpy (kJ/mol)
O=C(N[C@H]1CS[C@H]2CCC[C@@H]2C1)c1cccc([N+](=O)[O-])c1: 0.0
C#CSc1c(N(O)C(C)(C)O)ccc(C[C@H](C)O)c1C#N: 165.0

## C5H4O3 (±1.5 kJ/mol)

O=c1ccoc(O)c1: 0.0
O=C=C(C=O)CC=O: 50.4

## C5H8N4OS (±2 kJ/mol)

NCc1nnc(CC(N)=O)s1: 0.0
CC(=O)NCc1nnsc1N: 14.7
CSc1nnc(N)n1C(C)=O: 18.2
CSc1n[nH]c([C@H](N)C=O)n1: 50.2
NNCc1nc(S)ncc1O: 96.4
N#CN(N)[C@]1(C(N)=O)CCS1: 157.6
CS[C@H](O)Nc1ccnnn1: 182.9
CN(C/C=N/O)c1nncs1: 259.3
C=C[C@](N)(NO)c1nncs1: 272.1